**Enthalpies of isomers of C7H13FN2O3, computed (isolated molecules, 298.15 K, machine-learned potential, ±1 kJ/mol)**

isomer,relative enthalpy (kJ/mol)
O=C(O)[C@H]1CNC[C@@H]1N(CO)CF,0.0
O=C(O)[C@H]1CNC[C@H]1N(CO)CF,13.1